# Isomers of C15H14ClN, calculated (isolated molecules, 298.15 K, ±3 kJ/mol)

isomer	relative enthalpy (kJ/mol)
Clc1ccc([C@H]2CC[C@@H]2c2ccncc2)cc1	17
Nc1ccc([C@H]2C[C@@H]2c2ccc(Cl)cc2)cc1	0